# Calculated bonds broken and formed (gas phase, 298.15 K, bond dissociation enthalpies in kJ/mol, from a machine-learned potential, ±2 kJ/mol)

C=Cc1ccc2c(CO)c[nH]c2c1 + Cl → C=Cc1ccc2c(C(O)Cl)c[nH]c2c1 + [H][H]: ΔH 43.1 kJ/mol
  broken: C-H in C=Cc1ccc2c(CO)c[nH]c2c1 355.0, Cl-H in Cl 431.1
  formed: C-Cl in C=Cc1ccc2c(C(O)Cl)c[nH]c2c1 307.6, H-H in [H][H] 435.4